Bonds broken and formed (calculated, gas phase, 298.15 K, bond dissociation enthalpies in kJ/mol, ±1.7 kJ/mol):

OCCF + C -> CC(O)CF + [H][H]; broken C-H in OCCF 399.0, C-H in C 438.0; formed C-C in CC(O)CF 367.1, H-H in [H][H] 435.4; ΔH 837.0 - 802.5 = 34.5 kJ/mol

OCF + Br -> OC(F)Br + [H][H]; broken C-H in OCF 412.1, Br-H in Br 364.7; formed C-Br in OC(F)Br 292.2, H-H in [H][H] 435.4; ΔH 776.8 - 727.6 = 49.2 kJ/mol

OCO + OO -> OCOO + O; broken O-H in OCO 439.4, O-O in OO 209.5; formed O-O in OCOO 182.0, H-O in O 496.4; ΔH 648.9 - 678.4 = -29.5 kJ/mol

OCS + C -> CO + CS; broken O-C in OCS 372.7, C-H in C 438.0; formed O-C in CO 384.1, C-H in CS 396.7; ΔH 810.7 - 780.8 = 29.9 kJ/mol

C=CCCOB(O)O + N -> NCCOB(O)O + C=C; broken C-C in C=CCCOB(O)O 422.1, N-H in N 448.6; formed C-N in NCCOB(O)O 363.9, C-H in C=C 462.1; ΔH 870.7 - 826.0 = 44.7 kJ/mol